Conformers (computed, isolated molecules, atoms numbered as in the SMILES, hydrogens last, ±0.4 kJ/mol):

OC/C(CF)=N/O

conformer	shape	energy above the lowest (kJ/mol)
1	H8-O1-C2-C3 2°; O1-C2-C3-C4 179°; C2-C3-C4-F5 -1°; C3-N6-O7-H13 -179°; hydrogen bond O1-H···N6 2.05 Å	0.00
2	H8-O1-C2-C3 70°; O1-C2-C3-C4 -62°; C2-C3-C4-F5 -3°; C3-N6-O7-H13 179°	0.53

13
OC/C(CF)=N/O conformer 1, 0.00 kJ/mol
O -1.65 1.64 -0.64
C -0.29 1.28 -0.67
C -0.02 -0.02 0.02
C 1.38 -0.57 0.06
F 2.23 0.29 -0.61
N -1.00 -0.62 0.55
O -0.60 -1.82 1.16
H -2.12 0.96 -0.14
H 0.31 2.05 -0.19
H 0.05 1.21 -1.71
H 1.72 -0.67 1.09
H 1.42 -1.55 -0.42
H -1.42 -2.17 1.51

13
OC/C(CF)=N/O conformer 2, 0.53 kJ/mol
O 2.03 -0.88 -0.43
C 0.98 -0.18 -1.09
C -0.05 0.31 -0.12
C -0.84 -0.66 0.71
F -0.48 -1.96 0.36
N -0.22 1.57 -0.02
O -1.22 1.86 0.93
H 1.66 -1.71 -0.12
H 1.42 0.69 -1.57
H 0.51 -0.80 -1.85
H -1.90 -0.54 0.53
H -0.64 -0.52 1.77
H -1.25 2.82 0.92

OCC/C(=N/O)OC(F)(F)F

conformer	shape	energy above the lowest (kJ/mol)
1	H12-O1-C2-C3 67°; O1-C2-C3-C4 -66°; C2-C3-C4-N5 4°; C4-N5-O6-H17 179°; C3-C4-O7-C8 -3°; hydrogen bond O1-H···N5 2.20 Å	0.00
2	H12-O1-C2-C3 -70°; O1-C2-C3-C4 64°; C2-C3-C4-N5 -2°; C4-N5-O6-H17 0°; C3-C4-O7-C8 -42°; hydrogen bond O1-H···N5 2.21 Å	3.36
3	H12-O1-C2-C3 -48°; O1-C2-C3-C4 69°; C2-C3-C4-N5 -94°; C4-N5-O6-H17 178°; C3-C4-O7-C8 41°	5.51
4	H12-O1-C2-C3 177°; O1-C2-C3-C4 -180°; C2-C3-C4-N5 -107°; C4-N5-O6-H17 179°; C3-C4-O7-C8 51°	8.70
5	H12-O1-C2-C3 59°; O1-C2-C3-C4 57°; C2-C3-C4-N5 -122°; C4-N5-O6-H17 -179°; C3-C4-O7-C8 -126°	11.46

17
OCC/C(=N/O)OC(F)(F)F conformer 1, 0.00 kJ/mol
O -0.34 -2.69 0.21
C 0.18 -1.91 -0.85
C 0.69 -0.55 -0.39
C -0.41 0.34 0.11
N -1.60 -0.11 0.18
O -2.50 0.84 0.67
O -0.18 1.64 0.51
C 1.06 2.17 0.52
F 0.94 3.40 0.98
F 1.61 2.22 -0.69
F 1.89 1.51 1.31
H -1.14 -2.24 0.50
H 1.03 -2.47 -1.25
H -0.55 -1.78 -1.64
H 1.43 -0.69 0.40
H 1.20 -0.06 -1.22
H -3.33 0.36 0.64

17
OCC/C(=N/O)OC(F)(F)F conformer 2, 3.36 kJ/mol
O 1.44 2.12 -1.23
C 0.05 1.89 -1.07
C -0.28 0.41 -0.88
C 0.30 -0.14 0.37
N 1.03 0.56 1.14
O 1.55 -0.05 2.26
O 0.16 -1.50 0.68
C -1.03 -2.11 0.46
F -2.04 -1.41 0.96
F -0.98 -3.28 1.06
F -1.26 -2.31 -0.83
H 1.84 1.95 -0.37
H -0.42 2.23 -1.98
H -0.35 2.47 -0.23
H 0.10 -0.16 -1.72
H -1.37 0.29 -0.87
H 1.25 -0.97 2.26

17
OCC/C(=N/O)OC(F)(F)F conformer 3, 5.51 kJ/mol
O 2.34 -1.26 0.26
C 1.72 -0.12 0.83
C 0.91 0.66 -0.20
C -0.29 -0.11 -0.63
N -0.23 -0.84 -1.67
O -1.39 -1.58 -1.88
O -1.41 -0.20 0.18
C -1.84 0.89 0.84
F -3.06 0.63 1.29
F -1.07 1.18 1.89
F -1.89 1.97 0.07
H 1.68 -1.73 -0.27
H 1.08 -0.41 1.67
H 2.52 0.51 1.21
H 0.62 1.63 0.20
H 1.52 0.82 -1.08
H -1.19 -2.03 -2.71

17
OCC/C(=N/O)OC(F)(F)F conformer 4, 8.70 kJ/mol
O 0.21 -2.97 -0.20
C 0.27 -1.64 -0.69
C 0.48 -0.75 0.53
C 0.54 0.69 0.15
N 1.66 1.30 0.16
O 1.55 2.62 -0.26
O -0.58 1.33 -0.35
C -1.73 1.24 0.35
F -2.34 0.06 0.18
F -2.55 2.17 -0.09
F -1.55 1.40 1.65
H 0.04 -3.56 -0.93
H -0.66 -1.38 -1.19
H 1.10 -1.51 -1.38
H 1.43 -1.00 1.00
H -0.32 -0.93 1.25
H 2.45 2.93 -0.17